## Binding of pairs of molecules (computed, gas phase, best geometry found, against the relaxed molecules far apart, ±0.1 kcal/mol)

pair: interaction energy (kcal/mol)
chlorobenzene, Clc1ccccc1 with glyoxal, O=CC=O: -4.5
water, O with naphthalene, c1ccc2ccccc2c1: -3.5
furan, c1ccoc1 with nitromethane, C[N+](=O)[O-]: -4.5
BrCC1CCC1 with methane, C: -1.4